Enthalpies of homolysis, calculated (isolated molecules, 298.15 K, ±0.5 kcal/mol)

CC(F)=Cc1ccc(C(F)(F)F)cc1

bond  radicals formed                                     enthalpy of homolysis (kcal/mol)
C-H   [CH2]C(F)=Cc1ccc(C(F)(F)F)cc1 + hydrogen atom, [H]  87.5
C-C   methyl radical, [CH3] + F[C]=Cc1ccc(C(F)(F)F)cc1    107.2
C-H   CC(F)=[C]c1ccc(C(F)(F)F)cc1 + hydrogen atom, [H]    107.3
C-C   CC(F)=Cc1cc[c]cc1 + F[C](F)F                        111.1
C-H   CC(F)=Cc1[c]cc(C(F)(F)F)cc1 + hydrogen atom, [H]    113.1
C-H   CC(F)=Cc1c[c]c(C(F)(F)F)cc1 + hydrogen atom, [H]    114.1
C-C   [CH]=C(C)F + FC(F)(F)c1cc[c]cc1                     119.9
C-F   CC(F)=Cc1ccc([C](F)F)cc1 + fluorine atom, [F]       120.0
C-F   C[C]=Cc1ccc(C(F)(F)F)cc1 + fluorine atom, [F]       123.5

CC(N)=CC(C)(C)C

bond  radicals formed                            enthalpy of homolysis (kcal/mol)
C-C   C[C](C)C=C(C)N + methyl radical, [CH3]     71.8
N-H   CC([NH])=CC(C)(C)C + hydrogen atom, [H]    86.2
C-H   [CH2]C(N)=CC(C)(C)C + hydrogen atom, [H]   89.1
C-C   methyl radical, [CH3] + CC(C)(C)C=[C]N     96.1
C-C   [CH]=C(C)N + tert-butyl radical, C[C](C)C  96.6
C-N   C[C]=CC(C)(C)C + amino radical, [NH2]      97.5
C-H   [CH2]C(C)(C)C=C(C)N + hydrogen atom, [H]   99.7
C-H   CC(N)=[C]C(C)(C)C + hydrogen atom, [H]     110.0

CC(N)=Cc1ccccc1

bond  radicals formed                           enthalpy of homolysis (kcal/mol)
N-H   CC([NH])=Cc1ccccc1 + hydrogen atom, [H]   84.1
C-H   [CH2]C(N)=Cc1ccccc1 + hydrogen atom, [H]  86.6
C-C   methyl radical, [CH3] + N[C]=Cc1ccccc1    99.1
C-N   C[C]=Cc1ccccc1 + amino radical, [NH2]     101.2
C-H   CC(N)=[C]c1ccccc1 + hydrogen atom, [H]    106.9
C-H   CC(N)=Cc1[c]cccc1 + hydrogen atom, [H]    109.6
C-H   CC(N)=Cc1c[c]ccc1 + hydrogen atom, [H]    112.2
C-H   CC(N)=Cc1cc[c]cc1 + hydrogen atom, [H]    112.9
C-C   [CH]=C(C)N + phenyl radical, [c]1ccccc1   118.7